## Conformers of Cc1ccc(CC(=O)N(C)CN(C)C)cc1, calculated (isolated molecules, atoms numbered as in the SMILES, hydrogens last, machine-learned potential, ±0.4 kJ/mol)

conformer	shape	energy above the lowest (kJ/mol)
1	C4-C5-C6-C7 51°; C5-C6-C7-O8 -103°; C6-C7-N9-C10 -7°; C7-N9-C11-N12 108°; N9-C11-N12-C13 171°	0.00
2	C4-C5-C6-C7 -42°; C5-C6-C7-O8 97°; C6-C7-N9-C10 176°; C7-N9-C11-N12 -81°; N9-C11-N12-C13 174°	0.79
3	C4-C5-C6-C7 137°; C5-C6-C7-O8 111°; C6-C7-N9-C10 0°; C7-N9-C11-N12 114°; N9-C11-N12-C13 -71°	1.45
4	C4-C5-C6-C7 -43°; C5-C6-C7-O8 101°; C6-C7-N9-C10 -7°; C7-N9-C11-N12 109°; N9-C11-N12-C13 169°	1.72
5	C4-C5-C6-C7 -133°; C5-C6-C7-O8 -99°; C6-C7-N9-C10 7°; C7-N9-C11-N12 96°; N9-C11-N12-C13 -66°	1.97